Bond dissociation enthalpy by substituent, calculated (isolated molecules, 298.15 K, from a machine-learned potential, ±2 kJ/mol):

substituent	molecule	product	bond dissociation enthalpy (kJ/mol)
hydroxy	O=S(=O)(NCO)c1cccc(C(F)(F)F)c1	O=S(=O)(NCO)c1c[c]cc(C(F)(F)F)c1 + [H]	477
methoxy	COCNS(=O)(=O)c1cccc(C(F)(F)F)c1	COCNS(=O)(=O)c1c[c]cc(C(F)(F)F)c1 + [H]	476
acetyl	CC(=O)CNS(=O)(=O)c1cccc(C(F)(F)F)c1	CC(=O)CNS(=O)(=O)c1c[c]cc(C(F)(F)F)c1 + [H]	477
ethyl	CCCNS(=O)(=O)c1cccc(C(F)(F)F)c1	CCCNS(=O)(=O)c1c[c]cc(C(F)(F)F)c1 + [H]	476
bromo	O=S(=O)(NCBr)c1cccc(C(F)(F)F)c1	O=S(=O)(NCBr)c1c[c]cc(C(F)(F)F)c1 + [H]	477
dimethylamino	CN(C)CNS(=O)(=O)c1cccc(C(F)(F)F)c1	CN(C)CNS(=O)(=O)c1c[c]cc(C(F)(F)F)c1 + [H]	476
formyl	O=CCNS(=O)(=O)c1cccc(C(F)(F)F)c1	O=CCNS(=O)(=O)c1c[c]cc(C(F)(F)F)c1 + [H]	477
H	CNS(=O)(=O)c1cccc(C(F)(F)F)c1	CNS(=O)(=O)c1c[c]cc(C(F)(F)F)c1 + [H]	476

substituent	molecule	product	bond dissociation enthalpy (kJ/mol)
amino	NN1CCC(C(=O)O)CC1=O	NN1CC[C](C(=O)O)CC1=O + [H]	380
fluoro	O=C(O)C1CCN(F)C(=O)C1	O=C(O)[C]1CCN(F)C(=O)C1 + [H]	382
methyl	CN1CCC(C(=O)O)CC1=O	CN1CC[C](C(=O)O)CC1=O + [H]	379
isopropyl	CC(C)N1CCC(C(=O)O)CC1=O	CC(C)N1CC[C](C(=O)O)CC1=O + [H]	377
chloro	O=C(O)C1CCN(Cl)C(=O)C1	O=C(O)[C]1CCN(Cl)C(=O)C1 + [H]	381
cyano	N#CN1CCC(C(=O)O)CC1=O	N#CN1CC[C](C(=O)O)CC1=O + [H]	382
methylthio	CSN1CCC(C(=O)O)CC1=O	CSN1CC[C](C(=O)O)CC1=O + [H]	379
hydroxymethyl	O=C(O)C1CCN(CO)C(=O)C1	O=C(O)[C]1CCN(CO)C(=O)C1 + [H]	380

substituent	molecule	product	bond dissociation enthalpy (kJ/mol)
propynyl	CC#CCc1cccc(C(F)(F)F)c1	CC#CCc1cc[c]c(C(F)(F)F)c1 + [H]	479
2-hydroxyethyl	OCCCc1cccc(C(F)(F)F)c1	OCCCc1cc[c]c(C(F)(F)F)c1 + [H]	479
vinyl	C=CCc1cccc(C(F)(F)F)c1	C=CCc1cc[c]c(C(F)(F)F)c1 + [H]	478
allyl	C=CCCc1cccc(C(F)(F)F)c1	C=CCCc1cc[c]c(C(F)(F)F)c1 + [H]	478
H	Cc1cccc(C(F)(F)F)c1	Cc1cc[c]c(C(F)(F)F)c1 + [H]	479
carboxy	O=C(O)Cc1cccc(C(F)(F)F)c1	O=C(O)Cc1cc[c]c(C(F)(F)F)c1 + [H]	479
hydroxy	OCc1cccc(C(F)(F)F)c1	OCc1cc[c]c(C(F)(F)F)c1 + [H]	479